**Bonds broken and formed (computed, gas phase, 298.15 K, bond dissociation enthalpies in kJ/mol, machine-learned potential, ±2 kJ/mol)**

C[Si](C)(C)CC(=O)C=C(O)[SiH3] + N → C[Si](C)(C)CN + O=CC=C(O)[SiH3]; broken C-C in C[Si](C)(C)CC(=O)C=C(O)[SiH3] 374, N-H in N 449; formed C-N in C[Si](C)(C)CN 335, C-H in O=CC=C(O)[SiH3] 388; ΔH 823 - 723 = 100 kJ/mol